# Geometry (calculated, isolated molecules, Å, at the energy minimum)

## C[C@@H]1[C@H](C#Cc2ncoc2O)C[C@@]1(Cl)P(C)C, C12H15ClNO2P

Rotational constants (GHz): 0.908, 0.191, 0.178

32
C[C@@H]1[C@H](C#Cc2ncoc2O)C[C@@]1(Cl)P(C)C
C -0.4871 2.0512 0.7720
C -0.2762 1.5800 -0.6449
C -1.2986 0.5970 -1.3035
C -2.0097 -0.2419 -0.3565
C -2.5412 -0.9538 0.4649
C -2.9111 -1.8331 1.5068
N -4.1995 -2.2381 1.8746
C -4.0088 -3.0286 2.8675
O -2.6976 -3.2076 3.2217
C -2.0286 -2.4397 2.3436
O -0.7075 -2.4272 2.4628
C -0.0936 -0.1217 -1.9749
C 0.8751 0.5921 -1.0020
Cl 1.2827 -0.5007 0.3873
P 2.3627 1.3506 -1.7904
C 3.3775 -0.1397 -2.1120
C 3.2389 2.0416 -0.3383
H 0.3761 2.6153 1.1249
H -0.6496 1.2137 1.4462
H -1.3622 2.6990 0.8213
H -0.1609 2.4361 -1.3139
H -2.0004 1.0655 -1.9908
H -4.7354 -3.5627 3.4508
H -0.3499 -1.8497 1.7726
H -0.0933 -1.2069 -1.9412
H 0.0621 0.2234 -2.9970
H 4.3249 0.1745 -2.5486
H 3.5692 -0.7105 -1.2046
H 2.8699 -0.7759 -2.8367
H 2.6696 2.8737 0.0743
H 3.4018 1.2943 0.4372
H 4.2008 2.4295 -0.6730

## C[C@@H]1[C@@H](C#N)[C@H](F)CCN1[Si](C)(C)C, C10H19FN2Si

Rotational constants (GHz): 0.880, 0.487, 0.442

33
C[C@@H]1[C@@H](C#N)[C@H](F)CCN1[Si](C)(C)C
C 1.5285 -1.9484 -1.1302
C 0.9294 -1.1106 -0.0029
C 0.1327 -1.9830 1.0046
C -0.0391 -1.2315 2.2498
N -0.1754 -0.6046 3.2123
C -1.2529 -2.3858 0.4843
F -1.0633 -3.3496 -0.5050
C -2.0108 -1.2164 -0.1035
C -1.1441 -0.4482 -1.0961
N 0.1042 -0.0188 -0.4821
Si 0.3171 1.6536 -0.0798
C -1.1112 2.2775 0.9501
C 0.3773 2.6583 -1.6533
C 1.9117 1.8411 0.8640
H 2.1435 -1.3055 -1.7571
H 2.1568 -2.7417 -0.7244
H 0.7665 -2.4140 -1.7485
H 1.7592 -0.6783 0.5550
H 0.6862 -2.8955 1.2343
H -1.8212 -2.8665 1.2806
H -2.9186 -1.5931 -0.5757
H -2.3012 -0.5527 0.7136
H -1.6875 0.4283 -1.4508
H -0.9525 -1.0705 -1.9749
H -0.9988 3.3428 1.1616
H -2.0646 2.1508 0.4324
H -1.1673 1.7469 1.9016
H 0.4421 3.7254 -1.4328
H -0.5168 2.5048 -2.2601
H 1.2408 2.3833 -2.2603
H 1.8750 1.3304 1.8271
H 2.0829 2.9010 1.0619
H 2.7715 1.4704 0.3042

## C[C@@H]1[C@H](C#N)[C@@H](F)CCN1[Si](C)(C)C, C10H19FN2Si

Rotational constants (GHz): 1.001, 0.390, 0.336

33
C[C@@H]1[C@H](C#N)[C@@H](F)CCN1[Si](C)(C)C
C -1.4439 0.3400 -1.7167
C -0.4867 0.9082 -0.6679
C 0.5903 1.8407 -1.2799
C -0.0231 2.8944 -2.0898
N -0.5480 3.7073 -2.7229
C 1.6107 1.0476 -2.0866
F 2.5999 1.9159 -2.5266
C 2.2319 -0.0285 -1.2296
C 1.1437 -0.9078 -0.6238
N 0.1875 -0.1068 0.1276
Si -0.5078 -0.7752 1.5708
C -1.6855 0.4777 2.2877
C 0.8641 -1.1372 2.7813
C -1.4222 -2.3687 1.2216
H -0.9412 -0.3246 -2.4177
H -2.2241 -0.2328 -1.2172
H -1.9163 1.1379 -2.2883
H -1.0713 1.5275 0.0119
H 1.1257 2.3161 -0.4559
H 1.1439 0.6250 -2.9780
H 2.7989 0.4520 -0.4309
H 2.9194 -0.6211 -1.8330
H 0.6570 -1.4873 -1.4192
H 1.6033 -1.6322 0.0485
H -2.5450 0.6582 1.6409
H -1.1960 1.4333 2.4799
H -2.0687 0.1060 3.2396
H 1.5853 -1.8552 2.3884
H 1.4046 -0.2268 3.0412
H 0.4548 -1.5620 3.6996
H -1.8110 -2.8106 2.1410
H -2.2647 -2.2044 0.5480
H -0.7655 -3.1065 0.7563

## C[C@@H]1[C@@H](C#N)[C@@](S)(/C=N\O)[C@H]1CSc1cncn1C(=O)O, C12H14N4O3S2

Rotational constants (GHz): 0.438, 0.196, 0.190

35
C[C@@H]1[C@@H](C#N)[C@@](S)(/C=N\O)[C@H]1CSc1cncn1C(=O)O
C 0.3313 -2.4034 1.1308
C 0.2421 -1.1900 0.2293
C 0.9324 -1.3467 -1.1600
C 0.1266 -0.7766 -2.2304
N -0.5500 -0.2892 -3.0335
C 2.0927 -0.4195 -0.6677
S 3.4875 -1.5231 -0.2703
C 2.5509 0.6543 -1.6043
N 3.3124 1.6400 -1.3261
O 3.6968 1.6210 0.0280
C 1.2076 -0.0209 0.5659
C 0.5990 1.3632 0.4224
S -0.5527 1.8438 1.7387
C -1.9182 0.7984 1.4886
C -2.4246 -0.1233 2.3575
N -3.5507 -0.7416 1.8491
C -3.7324 -0.2125 0.6763
N -2.7857 0.7522 0.3828
C -2.7303 1.5037 -0.7943
O -1.9207 2.3514 -1.0305
O -3.7183 1.1327 -1.6186
H -0.2609 -3.2260 0.7298
H 1.3603 -2.7381 1.2483
H -0.0626 -2.1538 2.1159
H -0.7959 -0.8853 0.1314
H 1.2356 -2.3569 -1.4343
H 4.2493 -0.5726 0.2828
H 2.2349 0.6246 -2.6404
H 4.2578 2.3982 0.0890
H 1.7258 -0.1150 1.5185
H 1.3801 2.1191 0.4934
H 0.0977 1.4989 -0.5345
H -2.0257 -0.3752 3.3245
H -4.5085 -0.4622 -0.0241
H -3.5839 1.6304 -2.4340

## C[C@@H]1[C@@H](C)[C@@H](C#N)C[C@H]1N(C)C, C10H18N2

Rotational constants (GHz): 1.249, 0.785, 0.612

30
C[C@@H]1[C@@H](C)[C@@H](C#N)C[C@H]1N(C)C
C 0.9929 -0.9293 -1.9945
C 0.6400 -0.1178 -0.7628
C 1.7796 0.0680 0.2375
C 2.9117 0.9604 -0.2329
C 1.0384 0.5583 1.4976
C 0.6692 1.9713 1.3657
N 0.3597 3.0788 1.2382
C -0.2165 -0.3359 1.5439
C -0.4830 -0.7588 0.0665
N -1.8111 -0.4973 -0.4726
C -2.2635 0.8779 -0.3384
C -2.7978 -1.3959 0.0986
H 0.1040 -1.0881 -2.6036
H 1.7395 -0.4267 -2.6085
H 1.3893 -1.9061 -1.7090
H 0.3207 0.8801 -1.0778
H 2.1775 -0.9216 0.4903
H 3.4076 0.5290 -1.1011
H 3.6611 1.0931 0.5475
H 2.5353 1.9454 -0.5106
H 1.6504 0.4640 2.3945
H -1.0666 0.1746 1.9921
H -0.0023 -1.2092 2.1580
H -0.3539 -1.8423 -0.0003
H -3.1959 0.9906 -0.8891
H -2.4524 1.1740 0.7034
H -1.5394 1.5718 -0.7563
H -3.7547 -1.2446 -0.3987
H -2.4889 -2.4289 -0.0551
H -2.9509 -1.2350 1.1770